Calculated proton affinities (isolated molecules, 298.15 K, from a machine-learned potential, ±0.02 eV)

FC1CCCCO1

ion formed: atom; proton affinity (eV)
FC1CCCC[OH+]1: O; 8.216

CC(=O)N=CC=O

CC(=O)[NH+]=CC=O: N; 8.715
CC(=[OH+])N=CC=O: O; 8.640

BCCC(=O)O

BCCC(O)=[OH+]: O; 8.411

COCC(=O)OCN

COCC(=O)OC[NH3+]: N; 9.145

CC(=O)NCSCCO

CC(=[OH+])NCSCCO: O; 9.577
CC(=O)NC[SH+]CCO: S; 8.937

Cc1cocc1CN

Cc1cocc1C[NH3+]: N; 9.505